**Reaction enthalpies from bond strengths (computed, isolated molecules, 298.15 K, bond dissociation enthalpies in kcal/mol, ±0.5 kcal/mol)**

N#Cc1cccc(F)n1 + O -> N#Cc1cccc(O)n1 + F
Broken: C-F in N#Cc1cccc(F)n1 126.1, O-H in O 118.6
Formed: C-O in N#Cc1cccc(O)n1 116.0, F-H in F 136.3
ΔH = 244.7 - 252.3 = -7.6 kcal/mol

Cc1ccc(-c2ccc(Cl)cc2)s1 + Cl -> Cc1ccc(Cl)s1 + Clc1ccccc1
Broken: C-C in Cc1ccc(-c2ccc(Cl)cc2)s1 124.0, Cl-H in Cl 103.0
Formed: C-Cl in Cc1ccc(Cl)s1 97.9, C-H in Clc1ccccc1 113.4
ΔH = 227.0 - 211.3 = 15.7 kcal/mol